Reaction enthalpies from bond strengths, computed (gas phase, 298.15 K, bond dissociation enthalpies in kJ/mol, ±2 kJ/mol):

CN(C=O)CC(=O)O + chlorine (ClCl) -> hydrogen chloride (Cl) + CN(C=O)C(Cl)C(=O)O; broken H-C in CN(C=O)CC(=O)O 361, Cl-Cl in chlorine (ClCl) 242; formed H-Cl in hydrogen chloride (Cl) 431, C-Cl in CN(C=O)C(Cl)C(=O)O 278; ΔH 603 - 709 = -106 kJ/mol

CN(C=O)CC(F)(F)F + water (O) -> CN(CC(F)(F)F)C(=O)O + hydrogen ([H][H]); broken C-H in CN(C=O)CC(F)(F)F 398, O-H in water (O) 496; formed C-O in CN(CC(F)(F)F)C(=O)O 455, H-H in hydrogen ([H][H]) 435; ΔH 894 - 890 = 4 kJ/mol